**Calculated conformers (isolated molecules, atoms numbered as in the SMILES, hydrogens last, from a machine-learned potential, ±0.4 kJ/mol)**

CC(=O)N[C@@H]1CCC[C@H](NC(C)=O)N1:

| conformer | shape | energy above the lowest (kJ/mol) |
| --- | --- | --- |
| 1 | C1-C2-N4-C5 174°; C2-N4-C5-C6 -86°; C8-C9-N10-C11 84°; C9-N10-C11-C12 -172°; N4 on C5 equatorial; N10 on C9 equatorial | 0.0 |
| 2 | C1-C2-N4-C5 178°; C2-N4-C5-C6 -90°; C8-C9-N10-C11 86°; C9-N10-C11-C12 -174°; N4 on C5 equatorial; N10 on C9 equatorial | 0.5 |
| 3 | C1-C2-N4-C5 -177°; C2-N4-C5-C6 -167°; C8-C9-N10-C11 109°; C9-N10-C11-C12 4°; N4 on C5 equatorial; N10 on C9 equatorial | 5.7 |
| 4 | C1-C2-N4-C5 -170°; C2-N4-C5-C6 -75°; C8-C9-N10-C11 -72°; C9-N10-C11-C12 -173°; N4 on C5 equatorial; N10 on C9 equatorial; hydrogen bond N14-H···O13 2.21 Å | 8.7 |
| 5 | C1-C2-N4-C5 -14°; C2-N4-C5-C6 -90°; C8-C9-N10-C11 86°; C9-N10-C11-C12 -174°; N4 on C5 equatorial; N10 on C9 equatorial | 9.8 |

CC(=O)N[C@H]1CCC[C@H](S)N1:

| conformer | shape | energy above the lowest (kJ/mol) |
| --- | --- | --- |
| 1 | C1-C2-N4-C5 -179°; C2-N4-C5-C6 173°; C8-C9-S10-H24 84°; N4 on C5 axial; S10 on C9 equatorial | 0.0 |
| 2 | C1-C2-N4-C5 -179°; C2-N4-C5-C6 81°; C8-C9-S10-H24 -65°; N4 on C5 axial; S10 on C9 equatorial | 3.5 |
| 3 | C1-C2-N4-C5 -173°; C2-N4-C5-C6 -71°; C8-C9-S10-H24 -179°; N4 on C5 equatorial; S10 on C9 axial; hydrogen bond N11-H···O3 2.20 Å | 7.0 |
| 4 | C1-C2-N4-C5 169°; C2-N4-C5-C6 72°; C8-C9-S10-H24 180°; N4 on C5 axial; S10 on C9 equatorial | 8.0 |
| 5 | C1-C2-N4-C5 178°; C2-N4-C5-C6 80°; C8-C9-S10-H24 86°; N4 on C5 axial; S10 on C9 equatorial | 10.2 |

CC(=O)N[C@H]1CCC[C@@H](S)N1:

| conformer | shape | energy above the lowest (kJ/mol) |
| --- | --- | --- |
| 1 | C1-C2-N4-C5 173°; C2-N4-C5-C6 172°; C8-C9-S10-H24 -75°; N4 on C5 axial; S10 on C9 axial | 0.0 |
| 2 | C1-C2-N4-C5 -174°; C2-N4-C5-C6 84°; C8-C9-S10-H24 63°; N4 on C5 equatorial; S10 on C9 equatorial | 3.5 |
| 3 | C1-C2-N4-C5 -174°; C2-N4-C5-C6 88°; C8-C9-S10-H24 -159°; N4 on C5 equatorial; S10 on C9 equatorial | 10.1 |
| 4 | C1-C2-N4-C5 -172°; C2-N4-C5-C6 -70°; C8-C9-S10-H24 177°; N4 on C5 equatorial; S10 on C9 equatorial; hydrogen bond N11-H···O3 2.27 Å | 12.4 |
| 5 | C1-C2-N4-C5 180°; C2-N4-C5-C6 78°; C8-C9-S10-H24 -178°; N4 on C5 axial; S10 on C9 axial | 17.6 |

CC(=O)N[C@H]1CCC[C@@H]([N+](=O)[O-])N1:

| conformer | shape | energy above the lowest (kJ/mol) |
| --- | --- | --- |
| 1 | C1-C2-N4-C5 -175°; C2-N4-C5-C6 88°; C8-C9-N10-O11 -15°; N4 on C5 equatorial; N10 on C9 equatorial | 0.0 |
| 2 | C1-C2-N4-C5 169°; C2-N4-C5-C6 74°; C8-C9-N10-O11 -92°; N4 on C5 equatorial; N10 on C9 equatorial | 5.6 |
| 3 | C1-C2-N4-C5 12°; C2-N4-C5-C6 96°; C8-C9-N10-O11 -17°; N4 on C5 equatorial; N10 on C9 equatorial | 13.6 |

CC(=O)O[C@H]1CCC[C@H](C#N)N1:

| conformer | shape | energy above the lowest (kJ/mol) |
| --- | --- | --- |
| 1 | C1-C2-O4-C5 180°; C2-O4-C5-C6 82°; O4 on C5 axial; C10 on C9 equatorial | 0.0 |
| 2 | C1-C2-O4-C5 -178°; C2-O4-C5-C6 171°; O4 on C5 equatorial; C10 on C9 axial; hydrogen bond N12-H···O3 2.23 Å | 2.0 |
| 3 | C1-C2-O4-C5 179°; C2-O4-C5-C6 81°; O4 on C5 equatorial; C10 on C9 axial | 9.0 |
| 4 | C1-C2-O4-C5 179°; C2-O4-C5-C6 84°; O4 on C5 axial; C10 on C9 equatorial | 15.6 |
| 5 | C1-C2-O4-C5 179°; C2-O4-C5-C6 -70°; O4 on C5 equatorial; C10 on C9 axial; hydrogen bond N12-H···O3 2.14 Å | 16.7 |